**Computed vibrations (isolated molecules, harmonic)**

**CCn1nc(CCc2cn(CF)nn2)cc1F, C10H13F2N5**

Harmonic vibrations (cm^-1): 13, 23, 31, 40, 78, 86, 98, 112, 142, 208, 251, 266, 293, 300, 338, 390, 426, 440, 483, 518, 590, 648, 652, 657, 669, 725, 727, 786, 787, 793, 801, 815, 926, 957, 989, 1008, 1019, 1030, 1049, 1059, 1078, 1093, 1115, 1147, 1172, 1180, 1206, 1242, 1253, 1282, 1286, 1338, 1350, 1359, 1368, 1397, 1399, 1419, 1437, 1448, 1481, 1482, 1491, 1499, 1500, 1511, 1513, 1515, 1568, 1612, 1615, 3049, 3054, 3065, 3081, 3098, 3104, 3121, 3123, 3134, 3147, 3173, 3276, 3282
Zero-point energy: 623.7 kJ/mol
Entropy at 298.15 K (vibrations below 60 cm^-1 counted as 60): 540.8 J/(mol K)
Rotational constants (GHz): 0.843, 0.241, 0.211

**CCn1nc(F)c(C)c1C, C7H11FN2**

Harmonic vibrations (cm^-1): 29, 56, 85, 116, 161, 211, 235, 260, 283, 323, 337, 427, 569, 583, 616, 649, 701, 732, 799, 853, 963, 987, 1055, 1072, 1089, 1113, 1126, 1186, 1248, 1301, 1372, 1395, 1416, 1417, 1427, 1445, 1488, 1493, 1497, 1498, 1501, 1506, 1515, 1546, 1557, 1640, 3040, 3040, 3046, 3075, 3102, 3102, 3117, 3128, 3131, 3137, 3143
Zero-point energy: 460.2 kJ/mol
Entropy at 298.15 K (vibrations below 60 cm^-1 counted as 60): 430.5 J/(mol K)
Rotational constants (GHz): 1.985, 1.079, 0.755

**CCn1nc(OC(F)(F)F)c(C(C)(C)P(C)C)n1, C10H17F3N3OP**

Harmonic vibrations (cm^-1): 28, 29, 33, 52, 58, 65, 107, 126, 154, 188, 200, 208, 226, 233, 242, 251, 264, 283, 294, 315, 320, 350, 354, 372, 407, 447, 459, 529, 553, 583, 638, 669, 684, 694, 710, 717, 727, 781, 804, 829, 837, 873, 900, 930, 953, 967, 970, 984, 1033, 1044, 1116, 1123, 1151, 1181, 1188, 1231, 1254, 1279, 1288, 1297, 1316, 1330, 1341, 1389, 1400, 1412, 1418, 1421, 1431, 1463, 1464, 1477, 1480, 1489, 1490, 1499, 1500, 1504, 1511, 1514, 1526, 1555, 3028, 3030, 3034, 3037, 3050, 3093, 3106, 3112, 3113, 3116, 3130, 3130, 3131, 3134, 3135, 3139, 3158
Zero-point energy: 724.8 kJ/mol
Entropy at 298.15 K (vibrations below 60 cm^-1 counted as 60): 607.4 J/(mol K)
Rotational constants (GHz): 0.436, 0.331, 0.234

**CCn1nc([Si](C)(C)C)nc1CCCO, C10H21N3OSi**

Harmonic vibrations (cm^-1): 12, 32, 46, 50, 71, 107, 123, 129, 137, 156, 170, 173, 185, 188, 199, 223, 253, 264, 298, 328, 343, 416, 442, 471, 538, 638, 655, 663, 680, 701, 710, 713, 723, 753, 774, 785, 799, 817, 868, 871, 871, 878, 959, 990, 1024, 1043, 1075, 1088, 1111, 1117, 1171, 1216, 1228, 1272, 1288, 1289, 1296, 1298, 1322, 1344, 1356, 1381, 1395, 1417, 1419, 1426, 1455, 1456, 1459, 1460, 1467, 1469, 1478, 1480, 1487, 1494, 1499, 1511, 1514, 1516, 1560, 3019, 3028, 3030, 3031, 3032, 3047, 3067, 3080, 3083, 3097, 3111, 3113, 3115, 3116, 3118, 3119, 3121, 3122, 3134, 3145, 3670
Zero-point energy: 810.4 kJ/mol
Entropy at 298.15 K (vibrations below 60 cm^-1 counted as 60): 590.1 J/(mol K)
Rotational constants (GHz): 0.632, 0.385, 0.272

**CCn1ncc2c1CNCO2, C7H11N3O**

Harmonic vibrations (cm^-1): 40, 82, 121, 198, 206, 274, 311, 359, 422, 468, 483, 549, 645, 652, 674, 729, 763, 800, 830, 841, 964, 972, 976, 1000, 1044, 1108, 1118, 1150, 1169, 1206, 1212, 1263, 1296, 1346, 1360, 1367, 1388, 1394, 1414, 1417, 1462, 1491, 1496, 1498, 1503, 1507, 1514, 1565, 1632, 3028, 3042, 3045, 3064, 3082, 3116, 3130, 3142, 3154, 3266, 3540
Zero-point energy: 489.8 kJ/mol
Entropy at 298.15 K (vibrations below 60 cm^-1 counted as 60): 404.7 J/(mol K)
Rotational constants (GHz): 2.061, 0.904, 0.688

**CCn1ncnc1C(=O)N(CN)c1cnc2c(n1)CCNC2, C13H18N8O**

Harmonic vibrations (cm^-1): 16, 32, 49, 56, 76, 97, 114, 130, 148, 161, 191, 197, 214, 234, 260, 283, 312, 341, 377, 382, 407, 425, 438, 458, 478, 488, 504, 547, 588, 624, 643, 664, 676, 694, 727, 735, 767, 774, 793, 803, 824, 872, 886, 902, 914, 928, 946, 971, 980, 991, 998, 1024, 1067, 1091, 1113, 1121, 1162, 1168, 1172, 1187, 1193, 1203, 1205, 1252, 1259, 1272, 1280, 1299, 1312, 1329, 1348, 1359, 1368, 1387, 1395, 1395, 1413, 1418, 1422, 1436, 1453, 1473, 1480, 1484, 1490, 1496, 1499, 1501, 1503, 1515, 1517, 1546, 1591, 1610, 1649, 1700, 3026, 3031, 3040, 3054, 3084, 3093, 3102, 3105, 3110, 3134, 3144, 3162, 3166, 3256, 3276, 3515, 3523, 3622
Zero-point energy: 865.6 kJ/mol
Entropy at 298.15 K (vibrations below 60 cm^-1 counted as 60): 597.0 J/(mol K)
Rotational constants (GHz): 0.746, 0.137, 0.118